Conformers (calculated, isolated molecules, atoms numbered as in the SMILES, hydrogens last, from a machine-learned potential, ±0.1 kcal/mol)

O=C(C[SiH3])/N=C\C1CC1:

| conformer | shape | ΔE (kcal/mol) |
| --- | --- | --- |
| 1 | O1-C2-C3-Si4 -102°; O1-C2-N5-C6 71°; N5-C6-C7-C8 -152° | 0.00 |
| 2 | O1-C2-C3-Si4 100°; O1-C2-N5-C6 69°; N5-C6-C7-C8 144° | 0.37 |
| 3 | O1-C2-C3-Si4 -91°; O1-C2-N5-C6 -67°; N5-C6-C7-C8 -146° | 0.38 |
| 4 | O1-C2-C3-Si4 91°; O1-C2-N5-C6 78°; N5-C6-C7-C8 18° | 2.25 |

O=C(C[SiH3])/N=C\F:

| conformer | shape | ΔE (kcal/mol) |
| --- | --- | --- |
| 1 | O1-C2-C3-Si4 96°; O1-C2-N5-C6 85° | 0.00 |
| 2 | O1-C2-C3-Si4 -10°; O1-C2-N5-C6 -89° | 0.71 |

O=C(C[SiH3])/N=C/OC(F)(F)F:

| conformer | shape | ΔE (kcal/mol) |
| --- | --- | --- |
| 1 | O1-C2-C3-Si4 -96°; O1-C2-N5-C6 -39°; N5-C6-O7-C8 -2°; C6-O7-C8-F9 63° | 0.00 |
| 2 | O1-C2-C3-Si4 105°; O1-C2-N5-C6 -38°; N5-C6-O7-C8 -1°; C6-O7-C8-F9 63° | 0.26 |
| 3 | O1-C2-C3-Si4 94°; O1-C2-N5-C6 40°; N5-C6-O7-C8 -176°; C6-O7-C8-F9 60° | 0.74 |
| 4 | O1-C2-C3-Si4 -1°; O1-C2-N5-C6 2°; N5-C6-O7-C8 0°; C6-O7-C8-F9 -62° | 2.34 |

O=C(C[SiH3])/N=C/[N+](=O)[O-]:

| conformer | shape | ΔE (kcal/mol) |
| --- | --- | --- |
| 1 | O1-C2-C3-Si4 89°; O1-C2-N5-C6 60°; N5-C6-N7-O8 0° | 0.00 |
| 2 | O1-C2-C3-Si4 0°; O1-C2-N5-C6 1°; N5-C6-N7-O8 -1° | 3.77 |

O=C(C[SiH3])/N=C\[N+](=O)[O-]:

| conformer | shape | ΔE (kcal/mol) |
| --- | --- | --- |
| 1 | O1-C2-C3-Si4 83°; O1-C2-N5-C6 86°; N5-C6-N7-O8 16° | 0.00 |
| 2 | O1-C2-C3-Si4 26°; O1-C2-N5-C6 -90°; N5-C6-N7-O8 -14° | 0.28 |
| 3 | O1-C2-C3-Si4 -20°; O1-C2-N5-C6 91°; N5-C6-N7-O8 -169° | 0.32 |
| 4 | O1-C2-C3-Si4 10°; O1-C2-N5-C6 89°; N5-C6-N7-O8 10° | 0.61 |

O=C(C[SiH3])/N=C/c1ccc(Cl)cc1:

| conformer | shape | ΔE (kcal/mol) |
| --- | --- | --- |
| 1 | O1-C2-C3-Si4 96°; O1-C2-N5-C6 40°; N5-C6-C7-C8 180° | 0.00 |
| 2 | O1-C2-C3-Si4 -93°; O1-C2-N5-C6 -41°; N5-C6-C7-C8 180° | 0.01 |
| 3 | O1-C2-C3-Si4 6°; O1-C2-N5-C6 -46°; N5-C6-C7-C8 -180° | 1.34 |
| 4 | O1-C2-C3-Si4 22°; O1-C2-N5-C6 -46°; N5-C6-C7-C8 0° | 1.35 |